# Geometry and vibrations (calculated, gas phase, Å, at the energy minimum)

## CN(C)CC(=C=O)CC(=O)O, C7H11NO3

22
C7H11NO3
C -1.3503 -0.5612 -0.1291
H 0.8707 -0.6212 -1.6661
C -2.0782 0.7623 -0.0551
C -1.4991 1.9079 -0.8832
O -2.2086 2.6301 -1.5323
O -0.1816 2.0951 -0.8181
H 0.0795 -1.9161 0.7475
H 1.9963 -1.6106 -0.7074
C 1.6119 -0.5957 -0.8705
H 2.3682 -1.0056 1.6722
H 1.5468 0.4368 2.3066
C 1.9936 -0.0057 1.4185
H 0.2662 1.3832 -0.2880
H 2.8350 0.6101 1.1088
H -3.1151 0.6613 -0.3633
O -2.1519 -2.3451 -1.6530
N 1.0103 -0.0535 0.3440
C -0.1588 -0.8442 0.7432
H -2.0818 1.0877 0.9893
H 2.4313 0.0467 -1.1846
C -1.7760 -1.5018 -0.9474
H -0.4083 -0.5603 1.7680

Vibrational wavenumbers, cm⁻¹: 47, 64, 76, 110, 142, 173, 237, 246, 254, 325, 360, 393, 422, 447, 485, 545, 574, 687, 698, 853, 861, 891, 940, 991, 1001, 1040, 1066, 1129, 1174, 1182, 1216, 1245, 1295, 1304, 1313, 1324, 1388, 1439, 1444, 1464, 1472, 1486, 1490, 1496, 1506, 1513, 1519, 1820, 2184, 2976, 2981, 2981, 3034, 3061, 3093, 3100, 3131, 3137, 3138, 3142
Zero-point energy: 113.1 kcal/mol
Entropy at 298.15 K (vibrations below 60 cm^-1 counted as 60): 447.6 J/(mol K)
Rotational constants (GHz): 1.169, 0.937, 0.623

## CN(C)CC(=C=O)CF, C6H10FNO

19
C6H10FNO
H 1.3222 -1.5649 -1.9115
C -1.3004 0.4480 0.5775
C -0.5671 -0.5069 -0.3272
C -2.1067 1.3621 0.0797
H 1.0641 0.9101 -1.9527
O -2.8025 2.1784 -0.3664
N 0.8744 -0.3285 -0.2360
H 2.3640 1.0362 -0.7487
H -0.9260 -0.4008 -1.3633
H 0.7853 1.7528 -0.4139
C 1.2908 0.9068 -0.8746
H -0.7975 -1.5249 -0.0088
H -0.1065 0.1779 2.3049
H 2.6316 -1.3324 -0.7381
C -1.1551 0.3258 2.0530
H 1.2666 -2.3781 -0.3326
F -1.8441 -0.7953 2.5215
C 1.5556 -1.4599 -0.8407
H -1.5486 1.1935 2.5779

Vibrational wavenumbers, cm⁻¹: 46, 65, 84, 126, 174, 223, 256, 268, 341, 389, 394, 451, 515, 590, 685, 808, 872, 987, 1008, 1011, 1055, 1070, 1123, 1175, 1214, 1257, 1273, 1301, 1308, 1389, 1392, 1441, 1453, 1471, 1492, 1494, 1506, 1507, 1510, 1519, 2185, 2938, 2938, 2946, 3070, 3072, 3080, 3085, 3128, 3132, 3133
Zero-point energy: 98.6 kcal/mol
Entropy at 298.15 K (vibrations below 60 cm^-1 counted as 60): 418.2 J/(mol K)
Rotational constants (GHz): 1.928, 1.103, 0.795

## CN(C)CC(=C=O)c1ccc(N)cc1, C11H14N2O

28
C11H14N2O
H 2.9254 -0.2900 -2.4842
H -4.0060 -1.4178 0.8946
H 1.9412 -0.5189 1.0330
C -3.0830 0.4668 1.3565
H 2.2958 1.3647 -2.6335
H -4.2469 2.0128 1.9621
C 0.4118 -2.3447 -1.0648
H 4.2188 0.4544 -0.4896
H 1.1727 0.0075 -2.5039
C -1.8908 1.1860 1.3047
C 1.8525 -0.6985 -0.0409
C 0.4812 -1.2628 -0.3117
H -1.9841 -2.4125 -0.0526
H 0.1604 1.2173 0.6865
C -3.0951 -0.8346 0.8504
C -1.9468 -1.3933 0.3133
C -0.7432 0.6285 0.7550
H 2.6177 -1.4463 -0.3095
H -5.0886 0.6274 1.6159
O 0.3591 -3.3022 -1.7255
H 3.3342 1.2688 0.8178
N -4.2233 1.0064 1.9629
C -0.7488 -0.6738 0.2517
C 2.1277 0.3989 -2.1609
H -1.8599 2.1963 1.6931
N 2.1054 0.5672 -0.7198
C 3.3682 1.1159 -0.2601
H 3.5444 2.0766 -0.7403

Vibrational wavenumbers, cm⁻¹: 26, 48, 71, 79, 100, 150, 213, 249, 260, 261, 279, 323, 371, 385, 402, 414, 428, 435, 492, 513, 562, 632, 652, 662, 731, 742, 826, 833, 850, 866, 950, 966, 973, 1030, 1043, 1068, 1079, 1095, 1123, 1148, 1179, 1206, 1215, 1274, 1299, 1304, 1308, 1317, 1363, 1389, 1414, 1440, 1466, 1477, 1488, 1493, 1503, 1508, 1518, 1560, 1627, 1657, 1675, 2162, 2922, 2931, 2939, 3054, 3075, 3086, 3124, 3135, 3159, 3170, 3180, 3204, 3562, 3664
Zero-point energy: 146.4 kcal/mol
Entropy at 298.15 K (vibrations below 60 cm^-1 counted as 60): 493.0 J/(mol K)
Rotational constants (GHz): 1.095, 0.411, 0.318

## CN(C)CC(S)=C=O, C5H9NOS

17
C5H9NOS
H 0.1822 0.4717 -1.5548
H 0.0187 1.3057 1.2659
N -0.6147 -0.3884 0.2163
C 1.7655 -0.0106 -0.1989
H -1.6429 0.8000 1.5829
C -1.8268 -0.9453 -0.3562
H 0.4703 -1.2596 -1.3125
H -1.6209 -1.9336 -0.7632
S 2.5956 -1.1650 0.8382
C -0.8856 0.9080 0.8090
H 1.8282 -1.0106 1.9277
C 0.4212 -0.2975 -0.8005
H -1.2486 1.6366 0.0664
H -2.2386 -0.3152 -1.1601
H -2.5829 -1.0428 0.4206
O 2.9766 2.1186 -0.5862
C 2.4028 1.1280 -0.3946

Vibrational wavenumbers, cm⁻¹: 53, 73, 110, 146, 244, 255, 275, 309, 337, 392, 396, 480, 549, 598, 714, 865, 939, 986, 1052, 1069, 1122, 1130, 1182, 1216, 1285, 1307, 1376, 1401, 1441, 1468, 1483, 1493, 1504, 1508, 1518, 2181, 2660, 2921, 2936, 2943, 3070, 3080, 3083, 3128, 3130
Zero-point energy: 84.9 kcal/mol
Entropy at 298.15 K (vibrations below 60 cm^-1 counted as 60): 405.6 J/(mol K)
Rotational constants (GHz): 2.320, 1.108, 0.871

## COC(=C=O)CB(O)O, C4H7BO4

16
C4H7BO4
C -1.8615 -1.5542 -0.4262
H 1.1241 -1.3222 0.3913
C -1.2644 0.9279 -1.2435
O -0.7912 -0.8818 0.2152
O -1.8462 1.4199 -2.1358
B 1.8422 0.4459 0.6469
O 2.9411 1.2064 0.9031
C -0.5958 0.4225 -0.2232
H 0.0825 1.4202 1.5285
O 1.9788 -0.9009 0.5334
C 0.4483 1.1952 0.5207
H -1.6838 -1.6276 -1.5020
H 3.7282 0.6657 1.0001
H 0.6077 2.1588 0.0362
H -2.8004 -1.0270 -0.2482
H -1.9097 -2.5487 0.0033

Vibrational wavenumbers, cm⁻¹: 47, 60, 82, 156, 166, 227, 265, 317, 352, 382, 432, 443, 545, 606, 697, 712, 759, 802, 858, 1034, 1065, 1116, 1154, 1184, 1223, 1225, 1270, 1381, 1412, 1451, 1457, 1486, 1500, 1518, 2167, 3015, 3017, 3086, 3097, 3165, 3773, 3853
Zero-point energy: 75.1 kcal/mol
Entropy at 298.15 K (vibrations below 60 cm^-1 counted as 60): 415.3 J/(mol K)
Rotational constants (GHz): 2.629, 0.992, 0.773

## COC(=C=O)CCc1ccccc1, C11H12O2

25
C11H12O2
H -1.7000 -0.6436 -3.4101
C -0.8480 0.7831 -1.3781
H -2.1129 0.3930 0.2759
O -0.5624 3.1860 -0.7976
C 0.9102 -0.0660 3.2594
H -1.3905 -1.9950 0.5744
H 1.7481 -0.3727 -0.4965
C 1.5153 -0.2899 0.5577
C -0.0146 -0.6152 2.3779
C -0.9062 0.0783 -3.6095
C -0.7485 -1.2760 0.0637
H -0.9722 -0.9602 2.7485
C -0.6967 2.0611 -1.0748
H 2.8644 0.7988 3.4720
H -0.2542 -1.8009 -0.7544
C 0.2763 -0.7353 1.0193
C 2.4430 0.2597 1.4359
O -0.1103 0.3008 -2.4504
C -1.6324 -0.1664 -0.5289
C 2.1428 0.3733 2.7892
H -1.3481 1.0124 -3.9582
H 0.6705 0.0154 4.3104
H -0.2400 -0.3196 -4.3690
H 3.3992 0.5993 1.0634
H -2.4327 -0.6203 -1.1200

Vibrational wavenumbers, cm⁻¹: 26, 32, 50, 59, 112, 143, 163, 221, 233, 337, 351, 412, 419, 465, 499, 541, 591, 629, 664, 712, 727, 765, 776, 861, 909, 938, 943, 988, 1005, 1018, 1022, 1051, 1054, 1100, 1157, 1174, 1181, 1200, 1207, 1230, 1236, 1257, 1323, 1340, 1366, 1379, 1416, 1469, 1483, 1488, 1494, 1501, 1512, 1534, 1632, 1655, 2176, 3020, 3026, 3049, 3077, 3094, 3100, 3147, 3164, 3173, 3185, 3194, 3206
Zero-point energy: 128.2 kcal/mol
Entropy at 298.15 K (vibrations below 60 cm^-1 counted as 60): 472.7 J/(mol K)
Rotational constants (GHz): 1.349, 0.501, 0.458